Reaction energies (computed, gas phase, 298.15 K, machine-learned potential, ±0.03 eV)

reaction	reaction enthalpy (eV)	ΔG (eV)
CN(C)c1nc(S)c[nH]1 + ClCl -> CN(C)c1nc(S)c(Cl)[nH]1 + Cl	-1.122	-1.110
COC(=O)c1c[nH]c(Br)n1 + O -> CO + O=C(O)c1c[nH]c(Br)n1	0.156	0.119